# Vibrations of O=[N+]([O-])c1ccc([C@H]2C=CCC[C@@H]2[C@@H]2CO2)cc1, C14H15NO3, computed (isolated molecules, harmonic)

Vibrational wavenumbers, cm⁻¹: 31, 38, 51, 63, 84, 119, 137, 179, 190, 221, 270, 304, 340, 369, 378, 419, 444, 474, 485, 525, 544, 567, 637, 650, 710, 714, 742, 772, 817, 851, 854, 865, 872, 876, 887, 930, 957, 970, 985, 990, 999, 1010, 1035, 1058, 1092, 1101, 1119, 1125, 1134, 1147, 1164, 1182, 1189, 1197, 1220, 1228, 1247, 1279, 1287, 1293, 1314, 1338, 1355, 1367, 1379, 1385, 1387, 1424, 1449, 1461, 1484, 1499, 1533, 1534, 1584, 1647, 1654, 1700, 2995, 3016, 3021, 3030, 3069, 3092, 3102, 3111, 3151, 3173, 3182, 3183, 3206, 3232, 3233
Zero-point energy: 168.3 kcal/mol
Entropy at 298.15 K (vibrations below 60 cm^-1 counted as 60): 526.4 J/(mol K)
Rotational constants (GHz): 0.821, 0.232, 0.203